Proton affinities, calculated (isolated molecules, 298.15 K, ±0.5 kcal/mol)

CSCC=CP(C)(C)=O

ion formed: atom, proton affinity (kcal/mol)
- CSCC=CP(C)(C)=[OH+]: O, 226.7

CC1CC(=O)N(S)C1

- CC1CC(=[OH+])N(S)C1: O, 213.7

O=C(O)COP(=O)(O)O

- O=C(O)COP(O)(O)=[OH+]: O, 206.8
- O=C(O)C[OH+]P(=O)(O)O: O, 174.3

CC=Cc1ccncc1

- CC=Cc1cc[nH+]cc1: N, 229.7